Effects of one substituent, calculated (isolated molecules, 298.15 K, machine-learned potential, ±0.5 kcal/mol):

Bond dissociation enthalpy

substituent	molecule	product	bond dissociation enthalpy (kcal/mol)
cyano	N#CCCCCCN	[CH2]CCC#N + [CH2]CN	89.6
bromo	NCCCCCBr	[CH2]CN + [CH2]CCBr	89.3
hydroxymethyl	NCCCCCCO	[CH2]CN + [CH2]CCCO	91.4
cyclopropyl	NCCCCCC1CC1	[CH2]CN + [CH2]CCC1CC1	89.0
aminomethyl	NCCCCCCN	[CH2]CN + [CH2]CCCN	89.1
vinyl	C=CCCCCCN	[CH2]CCC=C + [CH2]CN	89.0
ethynyl	C#CCCCCCN	C#CCC[CH2] + [CH2]CN	89.2
fluoro	NCCCCCF	[CH2]CN + [CH2]CCF	89.2
isopropyl	CC(C)CCCCCN	[CH2]CCC(C)C + [CH2]CN	89.0
nitro	NCCCCC[N+](=O)[O-]	[CH2]CN + [CH2]CC[N+](=O)[O-]	89.8
acetoxy	CC(=O)OCCCCCN	[CH2]CCOC(C)=O + [CH2]CN	89.2
acetyl	CC(=O)CCCCCN	[CH2]CCC(C)=O + [CH2]CN	90.0
trifluoromethyl	NCCCCCC(F)(F)F	[CH2]CN + [CH2]CCC(F)(F)F	89.3
formyl	NCCCCCC=O	[CH2]CN + [CH2]CCC=O	89.0
acetamido	CC(=O)NCCCCCN	[CH2]CCNC(C)=O + [CH2]CN	89.1
benzyl	NCCCCCCc1ccccc1	[CH2]CN + [CH2]CCCc1ccccc1	88.6
methoxycarbonyl	COC(=O)CCCCCN	[CH2]CCC(=O)OC + [CH2]CN	89.6
carboxy	NCCCCCC(=O)O	[CH2]CN + [CH2]CCC(=O)O	89.3
mercapto	NCCCCCS	[CH2]CN + [CH2]CCS	88.8
ethyl	CCCCCCCN	[CH2]CCCC + [CH2]CN	89.0
chloro	NCCCCCCl	[CH2]CN + [CH2]CCCl	89.3
methylsulfonyl	CS(=O)(=O)CCCCCN	[CH2]CCS(C)(=O)=O + [CH2]CN	89.7
methoxy	COCCCCCN	[CH2]CCOC + [CH2]CN	89.0
carbamoyl	NCCCCCC(N)=O	[CH2]CN + [CH2]CCC(N)=O	90.6
amino	NCCCCCN	[CH2]CN + [CH2]CCN	88.9
methylthio	CSCCCCCN	[CH2]CCSC + [CH2]CN	88.9
tert-butyl	CC(C)(C)CCCCCN	[CH2]CCC(C)(C)C + [CH2]CN	88.9
dimethylamino	CN(C)CCCCCN	[CH2]CCN(C)C + [CH2]CN	88.7

Deprotonation enthalpy

substituent	molecule	product	deprotonation enthalpy (kcal/mol)
H	CSCC(=O)C(C)=O	CS[CH-]C(=O)C(C)=O	345.3
4-(trifluoromethyl)phenyl	CSCC(=O)C(=O)Cc1ccc(C(F)(F)F)cc1	CS[CH-]C(=O)C(=O)Cc1ccc(C(F)(F)F)cc1	338.3
dimethylamino	CSCC(=O)C(=O)CN(C)C	CS[CH-]C(=O)C(=O)CN(C)C	345.0
amino	CSCC(=O)C(=O)CN	CS[CH-]C(=O)C(=O)CN	342.5
4-methoxyphenyl	COc1ccc(CC(=O)C(=O)CSC)cc1	COc1ccc(CC(=O)C(=O)[CH-]SC)cc1	343.5
4-nitrophenyl	CSCC(=O)C(=O)Cc1ccc([N+](=O)[O-])cc1	CS[CH-]C(=O)C(=O)Cc1ccc([N+](=O)[O-])cc1	335.5